# Electron affinities of radicals (computed, isolated molecules, 298.15 K, from a machine-learned potential, ±2 kJ/mol)

radical: anion | electron affinity (kJ/mol)
CCC1C[C](O)C(=O)O1: CCC1C[C-](O)C(=O)O1 | 121
c1cc2c(c(CNc3ccno3)c1)C[N]CC2: c1cc2c(c(CNc3ccno3)c1)C[N-]CC2 | 125
CN(C)C1CCCC(CO)[N]1: CN(C)C1CCCC(CO)[N-]1 | 148
CN(C)C1CCCC(C[O])N1: CN(C)C1CCCC(C[O-])N1 | 199
c1cc2c(c(C[N]c3ccno3)c1)CNCC2: c1cc2c(c(C[N-]c3ccno3)c1)CNCC2 | 216
CCC1CC([O])C(=O)O1: CCC1CC([O-])C(=O)O1 | 252
CCC1(S(=O)(=O)[N]P(C)COC)CCCO1: CCC1(S(=O)(=O)[N-]P(C)COC)CCCO1 | 280